# Enthalpies of isomers (calculated, gas phase, 298.15 K, from a machine-learned potential, ±1.1 kJ/mol)

## C15H17N5O3

isomer	enthalpy above the lowest of these (kJ/mol)
CO[C@H]1c2cccc(C(N)=O)c2NC[C@H]1C(=O)Cn1cncn1	0.0
CO[C@H]1c2cccc(C(N)=O)c2NC[C@@H]1C(=O)Cn1cncn1	9.0

## C8H11NO2

isomer	enthalpy above the lowest of these (kJ/mol)
C=CCC(=O)/C=C\CC(N)=O	0.0
C=CCC(=O)/C=C/CC(N)=O	7.7